Molecules in contact, computed (gas phase, best geometry found, against the relaxed molecules far apart, from a machine-learned potential, ±0.4 kJ/mol)

| pair | interaction energy (kJ/mol) | closest contact |
| --- | --- | --- |
| C=CCC(=N)O with C | -6.8 | H···H 2.68 Å |
| ClN1C=CCC1 with C=O | -15.6 | H···O 2.80 Å |
| C#C[C@@H](C)CN with CC#N | -18.8 | H···N 2.45 Å |
| COCOC with NC=O | -18.9 | O···H 1.94 Å |
| CCC(=S)OC with CN(C)C | -20.5 | H···H 2.41 Å |
| S=C=NCCl with CO | -23.4 | H···O 2.36 Å |
| CC=O with NC=O | -24.1 | O···H 2.36 Å |
| CS[C@@H](C)CN with CC(N)=O | -24.3 | N···H 2.06 Å |
| C=C[C@@H]1C[C@@H]1Cl with NC=O | -27.2 | H···O 2.35 Å |
| N=CCO with CNC | -29.7 | H···N 1.83 Å |
| NC[N+](=O)[O-] with CC(N)=O | -43.9 | N···H 2.17 Å |
| CC(=O)[O-] with c1cc[nH]c1 | -102.7 | O···H 1.67 Å |

18
C=CCC(=N)O and C, interaction energy -6.8 kJ/mol
C 1.4805 -0.6757 -2.3204
C 0.6068 -0.4296 -1.3465
C 0.8136 -0.8189 0.0815
C 0.9293 0.3644 1.0041
N 1.1357 1.5804 0.7190
O 0.7940 -0.0088 2.2952
H 1.2835 -0.3780 -3.3398
H 2.4132 -1.1872 -2.1215
H -0.3190 0.0860 -1.5757
H -0.0156 -1.4309 0.4404
H 1.7188 -1.4191 0.1910
H 1.2304 1.6979 -0.2846
H 0.9127 0.7950 2.8156
C -2.5959 0.3648 0.6876
H -1.8820 1.1815 0.6240
H -2.6834 -0.1232 -0.2799
H -2.2561 -0.3530 1.4292
H -3.5665 0.7542 0.9808

16
ClN1C=CCC1 and C=O, interaction energy -15.6 kJ/mol
Cl 0.5933 2.4002 0.0186
N 0.3203 0.6769 -0.0366
C -1.0535 0.3633 -0.2340
C -1.2047 -0.6741 -1.0566
C 0.1466 -1.1410 -1.5343
C 1.0213 0.0694 -1.1934
H -1.7866 0.8895 0.3542
H -2.1367 -1.1791 -1.2486
H 0.1821 -1.3853 -2.5940
H 0.4639 -2.0244 -0.9754
H 2.0447 -0.1715 -0.9206
H 1.0211 0.7767 -2.0254
C 0.1094 0.3501 2.8586
O -1.0830 0.4254 3.0235
H 0.6231 -0.6211 2.8045
H 0.7386 1.2450 2.7595

21
C#C[C@@H](C)CN and CC#N, interaction energy -18.8 kJ/mol
C 0.0093 0.6645 2.5164
C -0.1973 0.7562 1.3306
C -0.4222 0.8893 -0.1108
C -1.2375 2.1403 -0.4303
C 0.9175 0.8823 -0.8587
N 0.6770 0.7195 -2.2867
H 0.1864 0.5997 3.5611
H -0.9804 0.0113 -0.4475
H -2.2250 2.0919 0.0244
H -0.7293 3.0257 -0.0488
H -1.3420 2.2311 -1.5087
H 1.4128 1.8399 -0.6892
H 1.5568 0.1028 -0.4339
H 0.4938 -0.2578 -2.4820
H 1.5024 0.9709 -2.8119
C -0.0031 -2.8712 1.2618
C 0.1924 -2.6123 -0.1594
N 0.3400 -2.3931 -1.2843
H -0.7632 -2.1988 1.6505
H -0.3126 -3.9022 1.4097
H 0.9244 -2.6901 1.7977